Tautomeric equilibria (calculated, isolated molecules, 298.15 K, ±0.018 eV):

| tautomer A | tautomer B | ΔH (A to B) (eV) | ΔG (A to B) (eV) |
| --- | --- | --- | --- |
| O=CCOc1nn[nH]n1 | OC=COc1nnn[nH]1 | 0.298 | 0.307 |
| O=CCOc1nn[nH]n1 | O=CCOc1nnn[nH]1 | 0.024 | 0.015 |
| O=CCOc1nn[nH]n1 | OC=COc1nn[nH]n1 | 0.263 | 0.253 |